Molecules in contact (calculated, isolated molecules, best geometry found, against the relaxed molecules far apart, ±0.4 kJ/mol)

| pair | interaction energy (kJ/mol) |
| --- | --- |
| CC#C[N+](=O)[O-] with ammonia (N) | -16.9 |
| CC#CC[SiH3] with phenol (Oc1ccccc1) | -28.2 |
| Nc1cccs1 with pyridine (c1ccncc1) | -29.6 |
| O=C(S)[C@@H]1CO1 with hydrogen fluoride (F) | -37.7 |